## Calculated vibrations (gas phase, harmonic)

### C=CC[C@H]1C[C@@H]1C=O, C7H10O

Vibrational wavenumbers, cm⁻¹: 77, 86, 125, 169, 221, 267, 336, 397, 556, 575, 700, 779, 827, 874, 906, 938, 953, 969, 1024, 1043, 1046, 1065, 1083, 1112, 1149, 1162, 1223, 1266, 1328, 1336, 1372, 1421, 1450, 1457, 1476, 1499, 1693, 1757, 2945, 3014, 3046, 3143, 3147, 3157, 3166, 3184, 3242, 3243
Zero-point energy: 95.8 kcal/mol
Entropy at 298.15 K (vibrations below 60 cm^-1 counted as 60): 379.1 J/(mol K)
Rotational constants (GHz): 3.435, 1.405, 1.111

### C=CC[C@H]1C[C@H]1Cc1ccccc1, C13H16

Vibrational wavenumbers, cm⁻¹: 20, 42, 59, 84, 122, 178, 225, 243, 318, 337, 407, 411, 435, 502, 555, 576, 621, 629, 711, 752, 788, 825, 841, 857, 875, 877, 926, 932, 945, 954, 985, 996, 1003, 1019, 1024, 1036, 1050, 1056, 1080, 1100, 1139, 1145, 1162, 1172, 1198, 1230, 1235, 1250, 1262, 1327, 1328, 1334, 1348, 1361, 1414, 1443, 1452, 1482, 1488, 1489, 1508, 1532, 1632, 1654, 1692, 3021, 3041, 3052, 3091, 3132, 3141, 3143, 3153, 3154, 3166, 3169, 3185, 3194, 3207, 3225, 3239
Zero-point energy: 158.7 kcal/mol
Entropy at 298.15 K (vibrations below 60 cm^-1 counted as 60): 462.0 J/(mol K)
Rotational constants (GHz): 1.921, 0.378, 0.351

### C=CC[C@H]1C[C@H]1Cl, C6H9Cl

Vibrational wavenumbers, cm⁻¹: 70, 87, 179, 218, 312, 389, 434, 500, 645, 674, 817, 836, 891, 935, 937, 959, 1024, 1040, 1066, 1092, 1123, 1134, 1182, 1228, 1274, 1306, 1324, 1332, 1421, 1458, 1485, 1490, 1694, 3041, 3087, 3141, 3145, 3156, 3157, 3209, 3235, 3239
Zero-point energy: 84.3 kcal/mol
Entropy at 298.15 K (vibrations below 60 cm^-1 counted as 60): 364.1 J/(mol K)
Rotational constants (GHz): 3.596, 1.338, 1.066